Computed electron affinities of radicals (gas phase, 298.15 K, ±0.4 kcal/mol):

radical	anion	electron affinity (kcal/mol)
N#C[C]1CCN(N)CC1	N#C[C-]1CCN(N)CC1	32.7
N#CC1CCN([NH])CC1	N#CC1CCN([NH-])CC1	13.5
C[N]C(=O)NCN	C[N-]C(=O)NCN	56.8
CNC(=O)[N]CN	CNC(=O)[N-]CN	57.9
CNC(=O)NC[NH]	CNC(=O)NC[NH-]	42.1
C=CN1CC[N]CC1	C=CN1CC[N-]CC1	25.2
CCCC=C[S]	CCCC=C[S-]	49.5
[O]B(O)CCCl	[O-]B(O)CCCl	78.9
[NH]CNC(=O)CS	[NH-]CNC(=O)CS	38.6
NC[N]C(=O)CS	NC[N-]C(=O)CS	74.5
NCNC(=O)[CH]S	NCNC(=O)[CH-]S	40.4
NCNC(=O)C[S]	NCNC(=O)C[S-]	62.5
[O]B(O)c1ncc[nH]1	[O-]B(O)c1ncc[nH]1	80.2
OB(O)C1=NC=C[N]1	OB(O)c1ncc[n-]1	68.6
C=CC1CCN([NH])C1	C=CC1CCN([NH-])C1	4.5
CS[N]C(=O)NS(C)=O	CS[N-]C(=O)NS(C)=O	61.3
CSNC(=O)[N]S(C)=O	CSNC(=O)[N-]S(C)=O	74.9
[CH2]S(=O)NC(=O)NSC	[CH2-]S(=O)NC(=O)NSC	60.9